## Computed effects of one substituent (isolated molecules, 298.15 K, from a machine-learned potential, ±0.5 kcal/mol)

### Bond dissociation enthalpy

substituent: molecule | product | bond dissociation enthalpy (kcal/mol)
aminomethyl: C=CCCCC(Br)CN | [CH2]CCC=C + NC[CH]Br | 89.8
methoxy: C=CCCCC(Br)OC | [CH2]CCC=C + CO[CH]Br | 89.8
H: C=CCCCCBr | [CH2]CCC=C + [CH2]Br | 90.2
methylsulfonyl: C=CCCCC(Br)S(C)(=O)=O | [CH2]CCC=C + CS(=O)(=O)[CH]Br | 90.6
trifluoromethoxy: C=CCCCC(Br)OC(F)(F)F | [CH2]CCC=C + FC(F)(F)O[CH]Br | 93.4

substituent: molecule | product | bond dissociation enthalpy (kcal/mol)
4-pyridyl: CC(=O)CC(CO)c1ccncc1 | CC(=O)[CH]C(CO)c1ccncc1 + [H] | 92.0
acetamido: CC(=O)CC(CO)NC(C)=O | CC(=O)[CH]C(CO)NC(C)=O + [H] | 92.7
4-cyanophenyl: CC(=O)CC(CO)c1ccc(C#N)cc1 | CC(=O)[CH]C(CO)c1ccc(C#N)cc1 + [H] | 93.2
methoxycarbonyl: COC(=O)C(CO)CC(C)=O | COC(=O)C([CH]C(C)=O)CO + [H] | 93.6
nitro: CC(=O)CC(CO)[N+](=O)[O-] | CC(=O)[CH]C(CO)[N+](=O)[O-] + [H] | 95.2

### Deprotonation enthalpy

substituent: molecule | product | deprotonation enthalpy (kcal/mol)
cyano: N#CCC(=O)NCc1ccccc1 | N#CCC(=O)[N-]Cc1ccccc1 | 344.7
azidocarbonyl: [N-]=[N+]=NC(=O)CC(=O)NCc1ccccc1 | [N-]=[N+]=NC(=O)CC(=O)[N-]Cc1ccccc1 | 346.5
formyl: O=CCC(=O)NCc1ccccc1 | O=CCC(=O)[N-]Cc1ccccc1 | 347.6
fluoro: O=C(CF)NCc1ccccc1 | O=C(CF)[N-]Cc1ccccc1 | 353.0
methyl: CCC(=O)NCc1ccccc1 | CCC(=O)[N-]Cc1ccccc1 | 355.3